Electron affinities of radicals (computed, gas phase, 298.15 K, ±2 kJ/mol):

radical                   anion                      electron affinity (kJ/mol)
[CH2]S(=O)(=O)C1CC(S)CO1  [CH2-]S(=O)(=O)C1CC(S)CO1  245.4
CS(=O)(=O)[C]1CC(S)CO1    CS(=O)(=O)[C-]1CC(S)CO1    169.3
CS(=O)(=O)C1CC([S])CO1    CS(=O)(=O)C1CC([S-])CO1    262.5
CON1CCC(C[NH])C1          CON1CCC(C[NH-])C1          92.0